Computed isomers (isolated molecules, 298.15 K)

**C5H11NSi (±0.17 kcal/mol)**

{"isomer": "C=C(C)/C=N/C[SiH3]", "enthalpy_above_the_lowest_of_these_kcal_per_mol": 0.0}
{"isomer": "C=C(C)/C=N\\C[SiH3]", "enthalpy_above_the_lowest_of_these_kcal_per_mol": 7.0}

**C16H30FN3OS3 (±0.3 kcal/mol)**

{"isomer": "CS[C@]12SCCC[C@H](S)[C@H]1[C@@](N)(F)CCC[C@H](C(C)C)N2C(N)=O", "enthalpy_above_the_lowest_of_these_kcal_per_mol": 0.0}
{"isomer": "CS[C@]12SCCC[C@H](S)[C@H]1[C@](N)(F)CCC[C@H](C(C)C)N2C(N)=O", "enthalpy_above_the_lowest_of_these_kcal_per_mol": 3.2}
{"isomer": "CS[C@]12SCCC[C@H](S)[C@@H]1[C@@](N)(F)CCC[C@H](C(C)C)N2C(N)=O", "enthalpy_above_the_lowest_of_these_kcal_per_mol": 5.3}
{"isomer": "CS[C@]12SCCC[C@@H](S)[C@H]1[C@](N)(F)CCC[C@@H](C(C)C)N2C(N)=O", "enthalpy_above_the_lowest_of_these_kcal_per_mol": 7.0}

**C4H6ClNO (±0.17 kcal/mol)**

{"isomer": "CC(=O)/C=N/CCl", "enthalpy_above_the_lowest_of_these_kcal_per_mol": 0.0}
{"isomer": "CC(=O)/C=N\\CCl", "enthalpy_above_the_lowest_of_these_kcal_per_mol": 4.7}

**C6H10O5 (±0.5 kcal/mol)**

{"isomer": "O=C(O)CC[C@H](CO)C(=O)O", "enthalpy_above_the_lowest_of_these_kcal_per_mol": 0.0}
{"isomer": "O=C(O)C[C@H](CCO)C(=O)O", "enthalpy_above_the_lowest_of_these_kcal_per_mol": 1.8}
{"isomer": "O=C(O)COC(=O)CCCO", "enthalpy_above_the_lowest_of_these_kcal_per_mol": 12.3}
{"isomer": "CC(=O)COC(=O)[C@H](O)CO", "enthalpy_above_the_lowest_of_these_kcal_per_mol": 27.7}
{"isomer": "COCC(=O)C[C@H](O)C(=O)O", "enthalpy_above_the_lowest_of_these_kcal_per_mol": 31.7}
{"isomer": "O=CCOC(=O)OCCCO", "enthalpy_above_the_lowest_of_these_kcal_per_mol": 35.2}

**C14H21FN2O5 (±0.3 kcal/mol)**

{"isomer": "CC(=O)[C@H]1OCC[C@@H](C(=O)[C@H]2CCC[C@H]2NN)[C@@]1(F)C(=O)O", "enthalpy_above_the_lowest_of_these_kcal_per_mol": 0.0}
{"isomer": "CC(=O)[C@H]1OCC[C@H](C(=O)[C@@H]2CCC[C@@H]2NN)[C@]1(F)C(=O)O", "enthalpy_above_the_lowest_of_these_kcal_per_mol": 0.1}
{"isomer": "CC(=O)[C@H]1OCC[C@H](C(=O)[C@H]2CCC[C@H]2NN)[C@]1(F)C(=O)O", "enthalpy_above_the_lowest_of_these_kcal_per_mol": 0.2}
{"isomer": "CC(=O)[C@H]1OCC[C@H](C(=O)[C@H]2CCC[C@H]2NN)[C@@]1(F)C(=O)O", "enthalpy_above_the_lowest_of_these_kcal_per_mol": 0.4}

**C7H10N2O2 (±0.2 kcal/mol)**

{"isomer": "CC(=O)N[C@H]1CO[C@@H](C#N)C1", "enthalpy_above_the_lowest_of_these_kcal_per_mol": 0.0}
{"isomer": "CC(=O)N[C@H]1CO[C@H](C#N)C1", "enthalpy_above_the_lowest_of_these_kcal_per_mol": 0.9}

**C14H22N4O (±0.8 kcal/mol)**

{"isomer": "CC(C)(C)[C@H]1COCc2c1nnc1c2[C@H](N)CCN1", "enthalpy_above_the_lowest_of_these_kcal_per_mol": 0.0}
{"isomer": "C[C@H]([C@H]1CCc2ncnnc2C1)[C@H]1CC[C@@H](CO)N1", "enthalpy_above_the_lowest_of_these_kcal_per_mol": 3.6}
{"isomer": "NN[C@H]1C[C@@H](OCc2ccccc2)[C@H]2CCN[C@H]2N1", "enthalpy_above_the_lowest_of_these_kcal_per_mol": 16.7}
{"isomer": "c1nnc(NC[C@H]2CCO[C@@H]3C[C@H]4CC[C@H]4[C@H]3C2)[nH]1", "enthalpy_above_the_lowest_of_these_kcal_per_mol": 17.9}
{"isomer": "C#C[C@H]1C[C@H](/C=N/C2NCCCN2)CC[C@H]1C(N)=O", "enthalpy_above_the_lowest_of_these_kcal_per_mol": 19.8}

**C12H21N (±0.2 kcal/mol)**

{"isomer": "C1CC[C@]23CC[C@H]2CNCC[C@H]3C1", "enthalpy_above_the_lowest_of_these_kcal_per_mol": 0.0}
{"isomer": "C1CC[C@]23CC[C@H]2CNCC[C@@H]3C1", "enthalpy_above_the_lowest_of_these_kcal_per_mol": 1.4}
{"isomer": "C1CC[C@]23CC[C@@H]2CNCC[C@@H]3C1", "enthalpy_above_the_lowest_of_these_kcal_per_mol": 2.5}
{"isomer": "C1CC[C@]23CC[C@@H]2CNCC[C@H]3C1", "enthalpy_above_the_lowest_of_these_kcal_per_mol": 14.5}